## Calculated enthalpies of isomers (gas phase, 298.15 K)

### C6H11NOS (±0.19 kcal/mol)

isomer	enthalpy above the lowest of these (kcal/mol)
CS/C=C\CNC(C)=O	0.0
CS/C=C/CNC(C)=O	0.3

### C11H13ClO (±0.2 kcal/mol)

isomer	enthalpy above the lowest of these (kcal/mol)
Cl[C@H](CC[C@@H]1CO1)c1ccccc1	0.0
Cl[C@H](CC[C@H]1CO1)c1ccccc1	0.9

### C10H12N4O5S (±0.3 kcal/mol)

isomer	enthalpy above the lowest of these (kcal/mol)
CC(=O)[C@]1(C(=O)O)SCCC[C@H]1C(=O)Oc1nnn[nH]1	0.0
CC(=O)[C@]1(C(=O)O)SCCC[C@@H]1C(=O)Oc1nnn[nH]1	0.9

### C13H18N4O4S2 (±1 kcal/mol)

isomer	enthalpy above the lowest of these (kcal/mol)
CC(=O)N[C@]1(/N=C(\O)COC(=O)c2ncns2)CCCCSC1	0.0
Cc1ccc2nc[nH]c2c1S(=O)(=O)[C@H]1[C@H](NN)C[C@@H]1S(C)(=O)=O	44.6
CN(C)[C@H]1O[C@@H](NN)SC[C@@H]1S(=O)(=O)c1cccc2oncc12	81.9
COC(=O)CN(CS(=O)(=O)C#Cc1csnn1)C1CCNCC1	99.3